Calculated conformers of N[C@@H](N[C@]12CCC[C@H]1c1cncnc12)c1nnns1 (gas phase, atoms numbered as in the SMILES, hydrogens last, ±0.004 eV)

conformer,shape,relative energy (eV)
1,H20-N1-C2-N3 54°; N1-C2-N3-C4 177°; C2-N3-C4-C5 56°; N1-C2-C15-N16 149°,0.000
2,H20-N1-C2-N3 -68°; N1-C2-N3-C4 -161°; C2-N3-C4-C5 -174°; N1-C2-C15-N16 -79°,0.006
3,H20-N1-C2-N3 53°; N1-C2-N3-C4 -162°; C2-N3-C4-C5 -73°; N1-C2-C15-N16 148°,0.039
4,H20-N1-C2-N3 -65°; N1-C2-N3-C4 48°; C2-N3-C4-C5 -102°; N1-C2-C15-N16 -154°,0.090